**Bond dissociation enthalpy by substituent, computed (gas phase, 298.15 K, machine-learned potential, ±0.02 eV)**

| substituent | molecule | product | bond dissociation enthalpy (eV) |
| --- | --- | --- | --- |
| hydroxy | CC(=O)Nc1c[nH]c(O)n1 | CC(=O)NC1=C[N]C(O)=N1 + [H] | 3.536 |
| methoxy | COc1nc(NC(C)=O)c[nH]1 | COC1=NC(NC(C)=O)=C[N]1 + [H] | 3.549 |
| vinyl | C=Cc1nc(NC(C)=O)c[nH]1 | C=CC1=NC(NC(C)=O)=C[N]1 + [H] | 3.646 |
| ethynyl | C#Cc1nc(NC(C)=O)c[nH]1 | C#CC1=NC(NC(C)=O)=C[N]1 + [H] | 3.800 |
| benzyl | CC(=O)Nc1c[nH]c(Cc2ccccc2)n1 | CC(=O)NC1=C[N]C(Cc2ccccc2)=N1 + [H] | 3.822 |

| substituent | molecule | product | bond dissociation enthalpy (eV) |
| --- | --- | --- | --- |
| vinyl | C=CCNC(=O)NCOC | [CH2]C=C + COCNC([NH])=O | 3.340 |
| ethynyl | C#CCNC(=O)NCOC | C#C[CH2] + COCNC([NH])=O | 3.411 |
| chloro | COCNC(=O)NCCl | COCNC([NH])=O + [CH2]Cl | 3.963 |
| methoxy | COCNC(=O)NCOC | [CH2]OC + COCNC([NH])=O | 4.010 |
| tert-butyl | COCNC(=O)NCC(C)(C)C | COCNC([NH])=O + [CH2]C(C)(C)C | 4.065 |

| substituent | molecule | product | bond dissociation enthalpy (eV) |
| --- | --- | --- | --- |
| phenyl | Clc1ccc(CO[SiH2]c2ccccc2)cc1 | Clc1ccc(CO[SiH]c2ccccc2)cc1 + [H] | 4.059 |
| 4-chlorophenyl | Clc1ccc(CO[SiH2]c2ccc(Cl)cc2)cc1 | Clc1ccc(CO[SiH]c2ccc(Cl)cc2)cc1 + [H] | 4.069 |
| isopropenyl | C=C(C)[SiH2]OCc1ccc(Cl)cc1 | C=C(C)[SiH]OCc1ccc(Cl)cc1 + [H] | 4.084 |
| dimethylamino | CN(C)[SiH2]OCc1ccc(Cl)cc1 | CN(C)[SiH]OCc1ccc(Cl)cc1 + [H] | 4.107 |
| trifluoromethoxy | FC(F)(F)O[SiH2]OCc1ccc(Cl)cc1 | FC(F)(F)O[SiH]OCc1ccc(Cl)cc1 + [H] | 4.186 |